**Calculated reaction enthalpies from bond strengths (isolated molecules, 298.15 K, bond dissociation enthalpies in kcal/mol, ±0.5 kcal/mol)**

Cc1cccnc1CC(=O)O + ammonia (N) -> Cc1cccnc1CC(N)=O + water (O)
Broken: C-O in Cc1cccnc1CC(=O)O 109.8, N-H in ammonia (N) 107.2
Formed: C-N in Cc1cccnc1CC(N)=O 100.8, O-H in water (O) 118.6
ΔH = 217.0 - 219.4 = -2.4 kcal/mol

NCCSCCO + methane (C) -> CSCCO + ethylamine (CCN)
Broken: S-C in NCCSCCO 74.7, C-H in methane (C) 104.7
Formed: S-C in CSCCO 73.8, C-H in ethylamine (CCN) 101.7
ΔH = 179.4 - 175.5 = 3.9 kcal/mol

O=CCNS(=O)(=O)CCO + chlorine (ClCl) -> O=CCNS(=O)(=O)CC(O)Cl + hydrogen chloride (Cl)
Broken: C-H in O=CCNS(=O)(=O)CCO 93.9, Cl-Cl in chlorine (ClCl) 57.8
Formed: C-Cl in O=CCNS(=O)(=O)CC(O)Cl 80.8, H-Cl in hydrogen chloride (Cl) 103.0
ΔH = 151.7 - 183.8 = -32.1 kcal/mol

N#Cc1ccc(CCl)o1 + hydrogen chloride (Cl) -> N#Cc1ccc(C(Cl)Cl)o1 + hydrogen ([H][H])
Broken: C-H in N#Cc1ccc(CCl)o1 84.1, Cl-H in hydrogen chloride (Cl) 103.0
Formed: C-Cl in N#Cc1ccc(C(Cl)Cl)o1 62.4, H-H in hydrogen ([H][H]) 104.1
ΔH = 187.1 - 166.5 = 20.6 kcal/mol

CC(=O)OOC(=O)CF + chlorine (ClCl) -> hydrogen chloride (Cl) + CC(=O)OOC(=O)C(F)Cl
Broken: H-C in CC(=O)OOC(=O)CF 93.9, Cl-Cl in chlorine (ClCl) 57.8
Formed: H-Cl in hydrogen chloride (Cl) 103.0, C-Cl in CC(=O)OOC(=O)C(F)Cl 74.8
ΔH = 151.7 - 177.8 = -26.1 kcal/mol